# Reaction enthalpies from bond strengths (computed, gas phase, 298.15 K, bond dissociation enthalpies in kcal/mol, ±0.5 kcal/mol)

COC(C)CC(F)(F)F + OO -> COC(O)CC(F)(F)F + CO: ΔH -53.9 kcal/mol
  broken: C-C in COC(C)CC(F)(F)F 85.2, O-O in OO 50.1
  formed: C-O in COC(O)CC(F)(F)F 97.4, C-O in CO 91.8

COC(C)CC(N)=O + Cl -> CC(Cl)CC(N)=O + CO: ΔH 0.7 kcal/mol
  broken: C-O in COC(C)CC(N)=O 87.4, Cl-H in Cl 103.0
  formed: C-Cl in CC(Cl)CC(N)=O 85.0, O-H in CO 104.7

COCC(C)NC(C)=O + S -> CC(=O)NS + CCCOC: ΔH 16.3 kcal/mol
  broken: N-C in COCC(C)NC(C)=O 97.7, S-H in S 90.9
  formed: N-S in CC(=O)NS 72.6, C-H in CCCOC 99.7